**Conformers (calculated, gas phase, atoms numbered as in the SMILES, hydrogens last, ±0.1 kcal/mol)**

**NS(=O)(=O)[C@H]1CCC[C@@H]2C[C@H]21**

{"conformer": "1", "shape": "H12-N1-S2-O3 123°; N1-S2-C5-C6 174°", "delta_e_kcal_per_mol": 0.00}
{"conformer": "2", "shape": "H12-N1-S2-O3 176°; N1-S2-C5-C6 178°", "delta_e_kcal_per_mol": 0.37}
{"conformer": "3", "shape": "H12-N1-S2-O3 3°; N1-S2-C5-C6 -65°", "delta_e_kcal_per_mol": 1.69}

**NS(=O)(=O)[C@H]1CCC[C@H]2CCCC[C@H](C(=O)O)[C@H]21**

{"conformer": "1", "shape": "H19-N1-S2-O3 105°; N1-S2-C5-C6 173°; C13-C14-C15-O16 -105°; C14-C15-O17-H38 -180°; S2 on C5 equatorial; C10 on C9 equatorial; C14 on C18 axial; hydrogen bond N1-H···O16 2.03 Å", "delta_e_kcal_per_mol": 0.00}
{"conformer": "2", "shape": "H19-N1-S2-O3 -26°; N1-S2-C5-C6 176°; C13-C14-C15-O16 -87°; C14-C15-O17-H38 -179°; S2 on C5 equatorial; C10 on C9 equatorial; C14 on C18 axial; hydrogen bond N1-H···O16 1.99 Å", "delta_e_kcal_per_mol": 1.44}
{"conformer": "3", "shape": "H19-N1-S2-O3 -22°; N1-S2-C5-C6 -162°; C13-C14-C15-O16 -34°; C14-C15-O17-H38 171°; S2 on C5 equatorial; C10 on C9 equatorial; C14 on C18 axial; hydrogen bond N1-H···O16 2.07 Å", "delta_e_kcal_per_mol": 3.84}
{"conformer": "4", "shape": "H19-N1-S2-O3 -172°; N1-S2-C5-C6 -44°; C13-C14-C15-O16 115°; C14-C15-O17-H38 -174°; S2 on C5 equatorial; C10 on C9 equatorial; C14 on C18 axial; hydrogen bond N1-H···O16 1.91 Å", "delta_e_kcal_per_mol": 4.21}